Reaction enthalpies from bond strengths, calculated (isolated molecules, 298.15 K, bond dissociation enthalpies in kcal/mol, from a machine-learned potential, ±0.5 kcal/mol)

CC(=O)OC1CCC(CC#N)C1 + [H][H] → CC(=O)O + N#CCC1CCCC1
Broken: O-C in CC(=O)OC1CCC(CC#N)C1 88.1, H-H in [H][H] 104.1
Formed: O-H in CC(=O)O 109.3, C-H in N#CCC1CCCC1 96.3
ΔH = 192.2 - 205.6 = -13.4 kcal/mol

Cc1cc(C=O)nc(C=O)c1 + ClCl → O=Cc1cc(Cl)cc(C=O)n1 + CCl
Broken: C-C in Cc1cc(C=O)nc(C=O)c1 104.6, Cl-Cl in ClCl 57.8
Formed: C-Cl in O=Cc1cc(Cl)cc(C=O)n1 95.5, C-Cl in CCl 83.6
ΔH = 162.4 - 179.1 = -16.7 kcal/mol

O=C(O)CCCO + Br → OCCBr + CC(=O)O
Broken: C-C in O=C(O)CCCO 87.4, Br-H in Br 87.2
Formed: C-Br in OCCBr 72.4, C-H in CC(=O)O 98.6
ΔH = 174.6 - 171.0 = 3.6 kcal/mol

COCNC(=O)NCCN + OO → COCNC(=O)NCO + NCO
Broken: C-C in COCNC(=O)NCCN 77.9, O-O in OO 50.1
Formed: C-O in COCNC(=O)NCO 93.9, C-O in NCO 92.4
ΔH = 128.0 - 186.3 = -58.3 kcal/mol

CC(Cl)CCC=O + Br → CBr + O=CCCCCl
Broken: C-C in CC(Cl)CCC=O 89.4, Br-H in Br 87.2
Formed: C-Br in CBr 70.2, C-H in O=CCCCCl 98.0
ΔH = 176.6 - 168.2 = 8.4 kcal/mol

CCc1ccc2c(-c3ccccc3)c[nH]c2c1 + OO → Oc1ccccc1 + CCc1ccc2c(O)c[nH]c2c1
Broken: C-C in CCc1ccc2c(-c3ccccc3)c[nH]c2c1 125.5, O-O in OO 50.1
Formed: C-O in Oc1ccccc1 111.3, C-O in CCc1ccc2c(O)c[nH]c2c1 112.7
ΔH = 175.6 - 224.0 = -48.4 kcal/mol